Calculated heats of reaction (gas phase, 298.15 K, from a machine-learned potential, ±0.9 kcal/mol)

| reaction | heat of reaction (kcal/mol) |
| --- | --- |
| CC(C)(C)c1cccc2ccc(O)cc12 + ClCl (chlorine) = CC(C)(C)c1cccc2c(Cl)cc(O)cc12 + Cl (hydrogen chloride) | -28.6 |
| CC(C)(C)c1cccc2ccc(O)cc12 + ClCl (chlorine) = CC(C)(C)c1c(Cl)ccc2ccc(O)cc12 + Cl (hydrogen chloride) | -19.0 |